# Calculated geometry (isolated molecules, Å, at the energy minimum)

## C[C@@H]1C=CCC[C@H]1O, C7H12O

Rotational constants (GHz): 2.802, 2.063, 1.283

20
C[C@@H]1C=CCC[C@H]1O C7H12O
C 0.613 -0.332 -0.692
H -1.147 -1.404 -0.223
C -1.191 0.453 0.822
H 1.101 -1.516 1.011
H -0.589 1.494 2.532
C 1.416 -0.566 0.575
C -1.682 0.137 -1.605
C -0.879 -0.357 -0.407
H 1.725 1.467 1.240
H -2.751 0.085 -1.403
H -2.234 0.705 0.979
H 1.800 -1.323 -1.879
C 1.186 0.571 1.564
H 1.596 0.311 2.541
H -1.465 -0.465 -2.485
H 0.868 0.659 -1.095
H 2.478 -0.652 0.331
H -1.431 1.176 -1.826
O 0.863 -1.330 -1.675
C -0.276 0.886 1.692

## Cc1ccc2c(S(C)(=O)=O)c[nH]c2c1, C10H11NO2S

Rotational constants (GHz): 1.473, 0.385, 0.328

25
Cc1ccc2c(S(C)(=O)=O)c[nH]c2c1 C10H11NO2S
C -1.330 2.038 -0.201
H 2.190 1.065 -2.147
C -0.356 -0.007 -0.102
H 0.122 2.857 -1.487
C 0.048 -1.335 0.093
H -1.702 1.369 3.230
H 3.941 -1.819 -1.192
C 0.425 0.834 -0.914
O -3.749 1.358 1.358
H -0.555 -2.008 0.686
S -2.755 0.325 1.398
H -2.772 0.013 3.698
C 1.213 -1.760 -0.512
H -1.977 2.892 -0.101
C 1.602 0.401 -1.527
H -1.161 -0.326 3.003
C 1.999 -0.909 -1.319
H 3.030 -2.265 -2.627
C 3.255 -1.441 -1.950
N -0.194 2.067 -0.956
O -3.105 -1.037 1.121
H 3.769 -0.668 -2.518
C -1.467 0.788 0.342
H 1.538 -2.783 -0.374
C -2.010 0.353 3.000

## O=S(=O)(Nc1ccc2onnc2n1)C1(O)CCCC1, C10H12N4O4S

Rotational constants (GHz): 0.699, 0.218, 0.202

31
O=S(=O)(Nc1ccc2onnc2n1)C1(O)CCCC1 C10H12N4O4S
C -0.399 -3.326 0.816
C 1.942 -2.819 0.693
C -0.280 3.004 -0.671
H 0.426 0.127 -0.948
C -0.642 1.338 -2.366
C 0.228 -1.299 1.486
C 0.173 2.596 -2.077
O 0.878 -4.953 0.022
H -1.678 1.600 -2.582
N -0.558 -5.346 0.073
H -1.114 -0.061 2.343
H 2.333 -0.844 1.429
H 0.021 3.390 -2.805
O -2.050 1.694 0.463
H 2.967 -3.073 0.477
H -1.319 -0.183 -0.898
H -2.148 2.437 1.069
N -1.224 -4.405 0.524
N -0.771 -2.144 1.299
O 1.680 1.328 1.082
H -1.164 3.640 -0.719
C -0.561 0.584 -1.039
C 0.888 -3.710 0.490
C -0.717 1.685 0.012
N -0.139 -0.066 2.063
H 1.236 2.349 -2.064
O -0.134 2.354 2.449
H 0.487 3.535 -0.111
S 0.310 1.409 1.474
H -0.258 0.755 -3.200
C 1.588 -1.594 1.217

## C#C[SiH2]CNC(C)=O, C5H9NOSi

Rotational constants (GHz): 2.976, 0.888, 0.720

17
C#C[SiH2]CNC(C)=O C5H9NOSi
C 0.825 -0.475 1.045
H 1.096 0.200 1.857
H -0.355 3.145 -1.143
C 0.806 1.679 -0.142
C 0.391 2.398 -1.402
Si -0.653 -1.521 1.533
C -1.283 -2.298 0.001
H 0.054 -0.068 -0.895
H -2.024 -3.190 -1.958
H 1.257 2.918 -1.803
H -0.017 1.733 -2.160
H 1.695 -1.107 0.850
H -0.260 -2.571 2.488
N 0.511 0.351 -0.105
H -1.724 -0.685 2.098
O 1.354 2.256 0.781
C -1.673 -2.766 -1.048

## CC[C@@H](C[C@@H](O)CO)O[C@@H]1C[C@H]2N[C@@]2(C(C)(C)C)[C@H](O)CS1, C16H31NO4S

Rotational constants (GHz): 0.562, 0.112, 0.109

53
CC[C@@H](C[C@@H](O)CO)O[C@@H]1C[C@H]2N[C@@]2(C(C)(C)C)[C@H](O)CS1 C16H31NO4S
H -1.337 -4.506 -0.325
C 2.823 1.170 1.717
C 3.134 1.728 3.099
C 0.224 0.513 0.078
C -2.991 -0.545 -0.243
H 2.864 5.321 -1.021
H -3.333 -2.475 -2.758
H 3.630 2.695 3.037
H 1.198 -0.934 -1.071
C 0.172 -0.568 -0.980
O 3.571 4.688 -1.161
H 1.532 4.075 0.392
H 3.982 1.437 -0.889
O 5.237 2.748 0.016
H -2.730 -5.154 -1.170
H 0.292 0.058 1.069
H 4.718 2.611 -1.986
H -0.095 -0.130 -1.944
H -0.347 -2.647 -1.192
H -1.598 -4.126 -2.035
H 5.450 3.681 -0.059
O 1.332 1.329 -0.197
N -1.126 -1.986 0.721
S -1.236 1.616 0.084
H 0.978 2.238 1.613
H -3.173 -3.747 1.366
H 3.797 1.057 3.643
C 3.069 3.375 -0.889
C -2.094 -4.273 -1.077
O -3.199 0.014 -1.528
H -1.038 -2.966 0.966
H -2.149 0.051 1.666
H 3.746 1.063 1.150
H 3.059 3.776 1.211
C -2.147 -1.817 -0.332
C -2.501 0.513 0.747
H 2.224 1.850 3.688
C -3.807 -3.476 0.520
H 2.361 3.076 -1.665
C -3.898 -2.802 -1.886
C -2.968 -3.074 -0.700
H -4.430 -3.720 -2.138
H -4.635 -2.032 -1.667
H -2.512 0.685 -1.644
C -0.702 -1.767 -0.673
C 4.281 2.477 -0.994
H 2.387 0.173 1.820
H -3.334 1.177 0.978
C 2.370 3.376 0.467
H -3.981 -0.841 0.109
H -4.426 -4.339 0.275
H -4.472 -2.676 0.843
C 1.827 2.034 0.951

## O=C(O)CCC(=O)C[C@@H](O)C1CCC1, C10H16O4

Rotational constants (GHz): 1.033, 0.479, 0.405

30
O=C(O)CCC(=O)C[C@@H](O)C1CCC1 C10H16O4
O 3.092 -2.623 -0.267
H 1.708 3.453 -0.786
C -0.977 -1.422 -0.366
C -0.334 3.147 0.144
H 1.083 -3.978 0.744
O -0.557 -1.350 -1.502
H -1.641 1.910 -1.074
H 0.332 3.556 -1.901
C -0.487 -2.495 0.588
H 0.366 0.143 1.338
C 0.707 3.083 -0.994
O 1.884 -1.024 0.715
C 0.500 1.553 -1.034
H -0.408 -2.067 1.587
H -2.693 -0.200 -0.629
H -1.033 3.980 0.160
H -2.564 -0.951 0.978
H -1.272 -3.255 0.635
H 0.487 1.050 -1.997
C 1.950 -2.130 0.233
H -2.177 1.347 1.274
O -0.417 0.535 1.745
H 0.760 -3.448 -0.897
H 0.142 3.051 1.119
C -0.859 1.772 -0.323
C -2.008 -0.464 0.176
H 3.760 -1.935 -0.162
H 1.215 1.051 -0.384
C -1.377 0.824 0.745
C 0.818 -3.112 0.137